Conformers of CN[C@]1([C@H](Nc2ccn[nH]2)SC)C[C@H]1N, calculated (isolated molecules, atoms numbered as in the SMILES, hydrogens last, from a machine-learned potential, ±0.1 kcal/mol)

conformer	shape	ΔE (kcal/mol)
1	C1-N2-C3-C4 -57°; N2-C3-C4-N5 77°; C3-C4-N5-C6 136°; C4-N5-C6-C7 134°; C3-C4-S11-C12 -165°; hydrogen bond N10-H···N15 2.18 Å	0.00
2	C1-N2-C3-C4 82°; N2-C3-C4-N5 61°; C3-C4-N5-C6 138°; C4-N5-C6-C7 135°; C3-C4-S11-C12 -57°; hydrogen bond N10-H···N15 2.22 Å	3.71
3	C1-N2-C3-C4 -103°; N2-C3-C4-N5 -173°; C3-C4-N5-C6 169°; C4-N5-C6-C7 -174°; C3-C4-S11-C12 80°; hydrogen bond N5-H···N15 2.02 Å	4.98
4	C1-N2-C3-C4 82°; N2-C3-C4-N5 -163°; C3-C4-N5-C6 84°; C4-N5-C6-C7 3°; C3-C4-S11-C12 -83°; hydrogen bond N5-H···N15 2.16 Å	5.21
5	C1-N2-C3-C4 66°; N2-C3-C4-N5 178°; C3-C4-N5-C6 167°; C4-N5-C6-C7 -164°; C3-C4-S11-C12 63°; hydrogen bond N5-H···N15 1.99 Å	5.77